**Reaction thermochemistry (calculated, gas phase, 298.15 K, ±4 kJ/mol)**

{"reaction": "NCc1cccc(NC(=O)CC=O)c1 + ClCl -> NCc1cccc(NC(=O)C(Cl)C=O)c1 + Cl", "type": "chlorination of a saturated carbon", "heat_of_reaction_kj_per_mol": -103.4}
{"reaction": "NCc1cccc(NC(=O)CC=O)c1 + C#N -> N#CC(O)CC(=O)Nc1cccc(CN)c1", "type": "addition of hydrogen cyanide to the carbonyl group", "heat_of_reaction_kj_per_mol": -60.8}
{"reaction": "O=Cc1cc2ccc(Cc3ccccc3)cc2o1 + [H][H] -> OCc1cc2ccc(Cc3ccccc3)cc2o1", "type": "hydrogenation of the C=O bond", "heat_of_reaction_kj_per_mol": -67.5}
{"reaction": "O=Cc1cc2ccc(Cc3ccccc3)cc2o1 + C#N -> N#CC(O)c1cc2ccc(Cc3ccccc3)cc2o1", "type": "addition of hydrogen cyanide to the carbonyl group", "heat_of_reaction_kj_per_mol": -38.9}
{"reaction": "O=[N+]([O-])c1ccc(C(Br)CCS)cc1 + ClCl -> O=[N+]([O-])c1ccc(C(Br)CCS)c(Cl)c1 + Cl", "type": "chlorination of the aromatic ring", "heat_of_reaction_kj_per_mol": -112.6}
{"reaction": "O=[N+]([O-])c1ccc(C(Br)CCS)cc1 + C -> CCCS + O=[N+]([O-])c1ccc(CBr)cc1", "type": "exchange of groups with methane", "heat_of_reaction_kj_per_mol": 24.6}